## Reaction enthalpies from bond strengths (computed, isolated molecules, 298.15 K, bond dissociation enthalpies in kcal/mol, machine-learned potential, ±0.5 kcal/mol)

C=CCOCC=CBr + chlorine, ClCl → hydrogen chloride, Cl + C=CCOC(Cl)C=CBr; broken H-C in C=CCOCC=CBr 80.0, Cl-Cl in chlorine, ClCl 57.8; formed H-Cl in hydrogen chloride, Cl 103.0, C-Cl in C=CCOC(Cl)C=CBr 68.0; ΔH 137.8 - 171.0 = -33.2 kcal/mol

C=CCOCC=CC(C)(C)C + hydrogen fluoride, F → CC(C)(C)C=CCF + allyl alcohol, C=CCO; broken C-O in C=CCOCC=CC(C)(C)C 71.8, F-H in hydrogen fluoride, F 136.3; formed C-F in CC(C)(C)C=CCF 98.1, O-H in allyl alcohol, C=CCO 105.6; ΔH 208.1 - 203.7 = 4.4 kcal/mol